**Computed enthalpies of isomers (gas phase, 298.15 K)**

C9H14O2 (±0.2 kcal/mol)

| isomer | ΔH relative to the lowest isomer listed (kcal/mol) |
| --- | --- |
| C=C(C)C(=C)CO/C=C/OC | 0.0 |
| C=C(C)C(=C)CO/C=C\OC | 0.0 |

C13H11N3O3S2 (±0.9 kcal/mol)

| isomer | ΔH relative to the lowest isomer listed (kcal/mol) |
| --- | --- |
| CSc1ncc(NS(=O)(=O)c2nccc3ccccc23)o1 | 0.0 |
| O=C(O)c1n[nH]cc1/C=C(/C=N/O)Sc1cccc(S)c1 | 23.7 |

C9H12N2O4S (±0.3 kcal/mol)

| isomer | ΔH relative to the lowest isomer listed (kcal/mol) |
| --- | --- |
| NS(=O)(=O)c1noc2c1C[C@H]1CCO[C@@H]1C2 | 0.0 |
| NS(=O)(=O)c1noc2c1C[C@H]1CCO[C@H]1C2 | 0.3 |

C12H15N (±0.2 kcal/mol)

| isomer | ΔH relative to the lowest isomer listed (kcal/mol) |
| --- | --- |
| N#CC/C=C/C=C/C=C/C1CCC1 | 0.0 |
| N#CC/C=C/C=C\C=C\C1CCC1 | 1.2 |
| N#CC/C=C/C=C/C=C\C1CCC1 | 1.2 |
| N#CC/C=C/C=C\C=C/C1CCC1 | 2.8 |

C14H26O (±0.7 kcal/mol)

| isomer | ΔH relative to the lowest isomer listed (kcal/mol) |
| --- | --- |
| CC(C)(C)[C@H]1CCC(=O)[C@@H](C(C)(C)C)C1 | 0.0 |
| C[C@H]1O[C@H]2CCCC[C@@H]2C[C@@H]1C(C)(C)C | 3.0 |
| C1CCC(CCCC2CCOCC2)CC1 | 12.3 |
| OCC[C@]12CCCCCC[C@@H]1CCCC2 | 15.3 |
| OC[C@H](CC1CCCCC1)CC1CCC1 | 29.0 |
| C=C[C@H](OC/C=C/C(C)(C)C)C(C)(C)C | 38.8 |

C9H16N2O (±0.5 kcal/mol)

| isomer | ΔH relative to the lowest isomer listed (kcal/mol) |
| --- | --- |
| C1C[C@H]2CCN[C@]23OCC[C@@H]3N1 | 0.0 |
| CC(C)(C)n1cc(CCO)cn1 | 0.6 |
| C1CN[C@H]2N[C@H]3CCO[C@H]3[C@H]2C1 | 2.4 |
| CN(CC(C)(C)C)c1cnco1 | 6.2 |